Enthalpies of isomers, computed (gas phase, 298.15 K):

**C5H8N2O3 (±0.2 kcal/mol)**

isomer: relative enthalpy (kcal/mol)
CC(=O)NC/C(C=O)=N\O: 0.0
CC(=O)NC/C(C=O)=N/O: 4.8

**C4H12NO3P (±0.4 kcal/mol)**

COP(OC)OCCN: 33.4
COP(=O)(CCN)OC: 0.0

**C18H19O2PS (±0.3 kcal/mol)**

C[P@](CC=O)c1ccc2c(c1)CO[C@@H](Sc1ccccc1)C2: 0.0
C[P@](CC=O)c1ccc2c(c1)CO[C@H](Sc1ccccc1)C2: 0.0

**C11H7F3O3 (±0.7 kcal/mol)**

CC(=O)Oc1cc2ccc(C(F)(F)F)cc2o1: 0.0
CC(=O)Oc1ccc2cc(C(F)(F)F)oc2c1: 3.7
COC(=O)c1cc2ccc(C(F)(F)F)cc2o1: 2.0

**C15H20F2N2OS (±0.9 kcal/mol)**

N#C[C@H]1[C@@H](C(F)F)C[C@@H]2CC[C@H](/C=N\O)C[C@]23SCC[C@H]13: 11.9
FC(F)[C@H]1CCCNCS[C@@H]1Oc1ccnc2c1CCC2: 0.0

**C11H14O2 (±0.2 kcal/mol)**

COC[C@H]1C[C@H]1Oc1ccccc1: 0.7
COC[C@H]1C[C@@H]1Oc1ccccc1: 0.0

**C11H16N4O3S2 (±0.3 kcal/mol)**

O=Cc1[nH]nnc1S(=O)(=O)N[C@]12CCCC[C@@H]1CCS2: 1.2
O=Cc1[nH]nnc1S(=O)(=O)N[C@]12CCCC[C@H]1CCS2: 0.0

**C5H5F3O2 (±0.2 kcal/mol)**

O=C(/C=C(\O)C(F)F)CF: 0.0
O=C(/C=C(/O)C(F)F)CF: 8.0